**Computed vibrations of COC(=S)CCc1ccccc1, C10H12OS (isolated molecules, harmonic)**

Vibrational wavenumbers, cm⁻¹: 29, 31, 55, 114, 139, 194, 221, 281, 339, 348, 384, 411, 496, 549, 559, 628, 655, 705, 711, 764, 779, 859, 906, 944, 961, 987, 989, 1005, 1019, 1050, 1066, 1099, 1144, 1173, 1178, 1199, 1204, 1218, 1233, 1259, 1316, 1336, 1356, 1370, 1381, 1479, 1486, 1487, 1489, 1496, 1498, 1534, 1633, 1655, 3052, 3058, 3064, 3105, 3128, 3142, 3166, 3176, 3178, 3186, 3195, 3206
Zero-point energy: 521 kJ/mol
Entropy at 298.15 K (vibrations below 60 cm^-1 counted as 60): 448.5 J/(mol K)
Rotational constants (GHz): 1.350, 0.561, 0.515